Calculated acidities of N#CN1CCC(O)C1 (gas phase, 298.15 K, from a machine-learned potential, ±1.9 kJ/mol):

| ion formed | atom | deprotonation enthalpy (kJ/mol) |
| --- | --- | --- |
| N#CN1CCC([O-])C1 | O | 1500.9 |